Calculated positions (Å), relaxed molecules. Atoms in the order of the SMILES, hydrogens last

14
C5H7ClO
C 1.520 1.370 -0.583
C 1.186 0.215 -0.011
C -0.029 -0.572 -0.406
O 0.326 -1.889 -0.818
C -0.958 -0.742 0.755
C -1.929 0.096 1.100
Cl -2.288 1.540 0.222
H 0.910 1.797 -1.367
H 2.398 1.919 -0.278
H 1.791 -0.212 0.781
H -0.547 -0.042 -1.210
H 0.986 -1.806 -1.510
H -0.801 -1.620 1.370
H -2.567 -0.053 1.955

Bonds of each atom but hydrogen, with their lengths:
C1: C2 1.331, H8 1.081, H9 1.079
C2: C1 1.331, C3 1.501, H10 1.084
C3: C2 1.501, O4 1.425, C5 1.497, H11 1.093
O4: C3 1.425, H12 0.960
C5: C3 1.497, C6 1.328, H13 1.083
C6: C5 1.328, Cl7 1.728, H14 1.077
Cl7: C6 1.728

Double bonds: C1=C2, C5=C6

SMILES: C=C[C@@H](O)/C=C\Cl


20
C8H11N
N -3.191 2.630 0.210
C -2.561 1.799 0.711
C -1.757 0.735 1.319
C -0.818 0.101 0.322
C 0.434 -0.535 0.855
C 1.075 -1.615 0.008
C 1.081 -1.038 -1.417
C 1.199 0.483 -1.233
C 0.508 0.763 0.085
H -1.191 1.168 2.145
H -2.437 -0.005 1.744
H -1.309 -0.367 -0.521
H 0.573 -0.553 1.927
H 0.553 -2.571 0.064
H 2.097 -1.775 0.357
H 1.886 -1.446 -2.025
H 0.148 -1.281 -1.922
H 0.766 1.034 -2.068
H 2.247 0.775 -1.151
H 0.696 1.700 0.591

Bonds of each atom but hydrogen, with their lengths:
N1: C2 1.157
C2: N1 1.157, C3 1.466
C3: C2 1.466, C4 1.509, H10 1.091, H11 1.091
C4: C3 1.509, C5 1.502, C9 1.501, H12 1.082
C5: C4 1.502, C6 1.515, C9 1.511, H13 1.081
C6: C5 1.515, C7 1.537, H14 1.091, H15 1.092
C7: C6 1.537, C8 1.537, H16 1.088, H17 1.088
C8: C7 1.537, C9 1.514, H18 1.090, H19 1.091
C9: C4 1.501, C5 1.511, C8 1.514, H20 1.081

Triple bond: N1#C2

SMILES: N#CC[C@@H]1[C@H]2CCC[C@@H]12


15
C5H6BrNO2
C 0.262 0.057 -2.580
C 0.670 -0.330 -1.196
O 1.613 -1.001 -0.884
O -0.197 0.193 -0.282
C 0.091 -0.123 1.073
C 1.078 0.832 1.609
N 1.817 1.599 2.058
C -1.195 -0.006 1.864
Br -2.445 -1.373 1.319
H -0.750 -0.292 -2.773
H 0.955 -0.377 -3.292
H 0.262 1.141 -2.667
H 0.509 -1.126 1.141
H -1.002 -0.148 2.921
H -1.668 0.955 1.692

Bonds of each atom but hydrogen, with their lengths:
C1: C2 1.494, H10 1.088, H11 1.084, H12 1.087
C2: C1 1.494, O3 1.199, O4 1.364
O3: C2 1.199
O4: C2 1.364, C5 1.421
C5: O4 1.421, C6 1.474, C8 1.514, H13 1.089
C6: C5 1.474, N7 1.156
N7: C6 1.156
C8: C5 1.514, Br9 1.931, H14 1.084, H15 1.085
Br9: C8 1.931

Double bond: C2=O3
Triple bond: C6#N7

SMILES: CC(=O)O[C@@H](C#N)CBr


27
C11H14O2
C -0.525 -3.859 -1.932
C 0.022 -2.573 -1.377
C -0.745 -1.412 -1.354
C -0.240 -0.225 -0.833
C 1.053 -0.166 -0.310
C 1.642 1.054 0.262
C 1.035 1.990 1.005
C -0.383 1.992 1.481
O -0.437 2.325 2.873
C -1.215 3.063 0.801
O -2.540 3.069 1.286
C 1.833 -1.328 -0.362
C 1.323 -2.510 -0.877
H -0.581 -4.622 -1.157
H 0.112 -4.244 -2.728
H -1.524 -3.716 -2.336
H -1.749 -1.429 -1.756
H -0.851 0.666 -0.866
H 2.702 1.181 0.078
H 1.624 2.829 1.358
H -0.856 1.021 1.319
H -0.029 1.613 3.367
H -1.262 2.874 -0.270
H -0.731 4.032 0.959
H -2.473 3.072 2.245
H 2.846 -1.302 0.018
H 1.945 -3.396 -0.895

Bonds of each atom but hydrogen, with their lengths:
C1: C2 1.504, H14 1.089, H15 1.090, H16 1.087
C2: C1 1.504, C3 1.392, C13 1.395
C3: C2 1.392, C4 1.391, H17 1.082
C4: C3 1.391, C5 1.396, H18 1.081
C5: C4 1.396, C6 1.471, C12 1.400
C6: C5 1.471, C7 1.340, H19 1.083
C7: C6 1.340, C8 1.496, H20 1.084
C8: C7 1.496, O9 1.432, C10 1.517, H21 1.092
O9: C8 1.432, H22 0.958
C10: C8 1.517, O11 1.411, H23 1.089, H24 1.095
O11: C10 1.411, H25 0.961
C12: C5 1.400, C13 1.387, H26 1.082
C13: C2 1.395, C12 1.387, H27 1.083

Double bond: C6=C7
Aromatic bonds: C2:C3, C2:C13, C3:C4, C4:C5, C5:C12, C12:C13

SMILES: Cc1ccc(/C=C\[C@@H](O)CO)cc1